Computed heats of reaction (isolated molecules, 298.15 K, from a machine-learned potential, ±0.6 kcal/mol)

{"reaction": "N#CCCS(N)(=O)=O + chlorine (ClCl) = N#CC(Cl)CS(N)(=O)=O + hydrogen chloride (Cl)", "type": "chlorination of a saturated carbon", "delta_h_kcal_per_mol": -22.2, "delta_g_kcal_per_mol": -21.4}
{"reaction": "C#Cc1csc(F)n1 + hydrogen ([H][H]) = C=Cc1csc(F)n1", "type": "hydrogenation of the C#C bond to C=C", "delta_h_kcal_per_mol": -45.0, "delta_g_kcal_per_mol": -36.0}
{"reaction": "CC(=O)CC(Cl)Cl + hydrogen cyanide (C#N) = CC(O)(C#N)CC(Cl)Cl", "type": "addition of hydrogen cyanide to the carbonyl group", "delta_h_kcal_per_mol": -10.2, "delta_g_kcal_per_mol": 1.9}
{"reaction": "SC1CCC(C2CC2)C1 + chlorine (ClCl) = SC1CCC(Cl)(C2CC2)C1 + hydrogen chloride (Cl)", "type": "chlorination of a saturated carbon", "delta_h_kcal_per_mol": -33.3, "delta_g_kcal_per_mol": -32.4}
{"reaction": "C#Cn1cnc(CC)n1 + hydrogen ([H][H]) = C=Cn1cnc(CC)n1", "type": "hydrogenation of the C#C bond to C=C", "delta_h_kcal_per_mol": -52.8, "delta_g_kcal_per_mol": -43.8}
{"reaction": "CNC1NCCCS1 + chlorine (ClCl) = CNC1NC(Cl)CCS1 + hydrogen chloride (Cl)", "type": "chlorination of a saturated carbon", "delta_h_kcal_per_mol": -36.0, "delta_g_kcal_per_mol": -35.4}
{"reaction": "CSC1CSSC1 + chlorine (ClCl) = CSC1(Cl)CSSC1 + hydrogen chloride (Cl)", "type": "chlorination of a saturated carbon", "delta_h_kcal_per_mol": -28.9, "delta_g_kcal_per_mol": -27.7}
{"reaction": "CCCC=NCCN + chlorine (ClCl) = CCCC=NCC(N)Cl + hydrogen chloride (Cl)", "type": "chlorination of a saturated carbon", "delta_h_kcal_per_mol": -36.6, "delta_g_kcal_per_mol": -35.2}